## Bond dissociation enthalpy by substituent (calculated, gas phase, 298.15 K, from a machine-learned potential, ±0.5 kcal/mol)

substituent,molecule,product,bond dissociation enthalpy (kcal/mol)
methoxy,COCNC(=O)NCBr,CO[CH]NC(=O)NCBr + [H],96.5
mercapto,O=C(NCS)NCBr,O=C(N[CH]S)NCBr + [H],93.5
amino,NCNC(=O)NCBr,N[CH]NC(=O)NCBr + [H],92.7
vinyl,C=CCNC(=O)NCBr,C=C[CH]NC(=O)NCBr + [H],80.0
ethyl,CCCNC(=O)NCBr,CC[CH]NC(=O)NCBr + [H],94.4
tert-butyl,CC(C)(C)CNC(=O)NCBr,CC(C)(C)[CH]NC(=O)NCBr + [H],95.4
carbamoyl,NC(=O)CNC(=O)NCBr,NC(=O)[CH]NC(=O)NCBr + [H],84.5
benzyl,O=C(NCBr)NCCc1ccccc1,O=C(N[CH]Cc1ccccc1)NCBr + [H],94.6
nitro,O=C(NCBr)NC[N+](=O)[O-],O=C(N[CH][N+](=O)[O-])NCBr + [H],88.4
aminomethyl,NCCNC(=O)NCBr,NC[CH]NC(=O)NCBr + [H],93.0
methylsulfonyl,CS(=O)(=O)CNC(=O)NCBr,CS(=O)(=O)[CH]NC(=O)NCBr + [H],94.1
acetyl,CC(=O)CNC(=O)NCBr,CC(=O)[CH]NC(=O)NCBr + [H],81.3
cyclopropyl,O=C(NCBr)NCC1CC1,O=C(N[CH]C1CC1)NCBr + [H],93.7
dimethylamino,CN(C)CNC(=O)NCBr,CN(C)[CH]NC(=O)NCBr + [H],93.0
cyano,N#CCNC(=O)NCBr,N#C[CH]NC(=O)NCBr + [H],85.2
acetoxy,CC(=O)OCNC(=O)NCBr,CC(=O)O[CH]NC(=O)NCBr + [H],98.7
methoxycarbonyl,COC(=O)CNC(=O)NCBr,COC(=O)[CH]NC(=O)NCBr + [H],84.3
H,CNC(=O)NCBr,[CH2]NC(=O)NCBr + [H],94.7
formyl,O=CCNC(=O)NCBr,O=C[CH]NC(=O)NCBr + [H],79.7
ethynyl,C#CCNC(=O)NCBr,C#C[CH]NC(=O)NCBr + [H],83.2

substituent,molecule,product,bond dissociation enthalpy (kcal/mol)
chloro,FCc1cccc(Cl)c1,FCc1c[c]cc(Cl)c1 + [H],112.9
fluoro,FCc1cccc(F)c1,FCc1c[c]cc(F)c1 + [H],113.1
methyl,Cc1cccc(CF)c1,Cc1c[c]cc(CF)c1 + [H],112.6
vinyl,C=Cc1cccc(CF)c1,C=Cc1c[c]cc(CF)c1 + [H],112.8
methoxy,COc1cccc(CF)c1,COc1c[c]cc(CF)c1 + [H],112.7
H,FCc1ccccc1,FCc1c[c]ccc1 + [H],112.7
2-thienyl,FCc1cccc(-c2cccs2)c1,FCc1c[c]cc(-c2cccs2)c1 + [H],112.9
2-furyl,FCc1cccc(-c2ccco2)c1,FCc1c[c]cc(-c2ccco2)c1 + [H],112.9

substituent,molecule,product,bond dissociation enthalpy (kcal/mol)
nitro,COP(=O)(OC)C(C)C[N+](=O)[O-],COP(=O)(OC)[C](C)C[N+](=O)[O-] + [H],95.1
ethynyl,C#CCC(C)P(=O)(OC)OC,C#CC[C](C)P(=O)(OC)OC + [H],95.8
methyl,CCC(C)P(=O)(OC)OC,CC[C](C)P(=O)(OC)OC + [H],94.5
hydroxy,COP(=O)(OC)C(C)CO,COP(=O)(OC)[C](C)CO + [H],96.1
H,COP(=O)(OC)C(C)C,COP(=O)(OC)[C](C)C + [H],94.8
mercapto,COP(=O)(OC)C(C)CS,COP(=O)(OC)[C](C)CS + [H],93.9
carbamoyl,COP(=O)(OC)C(C)CC(N)=O,COP(=O)(OC)[C](C)CC(N)=O + [H],92.5
acetamido,COP(=O)(OC)C(C)CNC(C)=O,COP(=O)(OC)[C](C)CNC(C)=O + [H],95.5